Bond dissociation enthalpy by substituent, computed (isolated molecules, 298.15 K, from a machine-learned potential, ±2 kJ/mol)

substituent,molecule,product,bond dissociation enthalpy (kJ/mol)
amino,NCNS(=O)(=O)c1cccc(N)c1,NCN[S](=O)=O + Nc1c[c]ccc1,355.9
isopropyl,CC(C)CNS(=O)(=O)c1cccc(N)c1,CC(C)CN[S](=O)=O + Nc1c[c]ccc1,356.6
dimethylamino,CN(C)CNS(=O)(=O)c1cccc(N)c1,CN(C)CN[S](=O)=O + Nc1c[c]ccc1,357.3
H,CNS(=O)(=O)c1cccc(N)c1,CN[S](=O)=O + Nc1c[c]ccc1,358.1
tert-butyl,CC(C)(C)CNS(=O)(=O)c1cccc(N)c1,CC(C)(C)CN[S](=O)=O + Nc1c[c]ccc1,358.4
ethyl,CCCNS(=O)(=O)c1cccc(N)c1,CCCN[S](=O)=O + Nc1c[c]ccc1,358.4
trifluoromethyl,Nc1cccc(S(=O)(=O)NCC(F)(F)F)c1,Nc1c[c]ccc1 + O=[S](=O)NCC(F)(F)F,358.6
cyclopropyl,Nc1cccc(S(=O)(=O)NCC2CC2)c1,Nc1c[c]ccc1 + O=[S](=O)NCC1CC1,358.7
vinyl,C=CCNS(=O)(=O)c1cccc(N)c1,C=CCN[S](=O)=O + Nc1c[c]ccc1,358.9
mercapto,Nc1cccc(S(=O)(=O)NCS)c1,Nc1c[c]ccc1 + O=[S](=O)NCS,360.4
formyl,Nc1cccc(S(=O)(=O)NCC=O)c1,Nc1c[c]ccc1 + O=CCN[S](=O)=O,360.6
fluoro,Nc1cccc(S(=O)(=O)NCF)c1,Nc1c[c]ccc1 + O=[S](=O)NCF,361.0
carboxy,Nc1cccc(S(=O)(=O)NCC(=O)O)c1,Nc1c[c]ccc1 + O=C(O)CN[S](=O)=O,361.3
bromo,Nc1cccc(S(=O)(=O)NCBr)c1,Nc1c[c]ccc1 + O=[S](=O)NCBr,361.9
acetyl,CC(=O)CNS(=O)(=O)c1cccc(N)c1,CC(=O)CN[S](=O)=O + Nc1c[c]ccc1,362.0
acetamido,CC(=O)NCNS(=O)(=O)c1cccc(N)c1,CC(=O)NCN[S](=O)=O + Nc1c[c]ccc1,364.5
cyano,N#CCNS(=O)(=O)c1cccc(N)c1,N#CCN[S](=O)=O + Nc1c[c]ccc1,365.4
acetoxy,CC(=O)OCNS(=O)(=O)c1cccc(N)c1,CC(=O)OCN[S](=O)=O + Nc1c[c]ccc1,365.9
methylsulfonyl,CS(=O)(=O)CNS(=O)(=O)c1cccc(N)c1,CS(=O)(=O)CN[S](=O)=O + Nc1c[c]ccc1,366.2
hydroxy,Nc1cccc(S(=O)(=O)NCO)c1,Nc1c[c]ccc1 + O=[S](=O)NCO,366.3